Electron affinities of radicals, computed (isolated molecules, 298.15 K, ±0.4 kcal/mol)

radical,anion,electron affinity (kcal/mol)
CC1=CC1[CH]C#N,CC1=CC1[CH-]C#N,30.0